Bond strengths (computed, gas phase, 298.15 K, machine-learned potential, ±2 kJ/mol)

C[Si](C)(C)C(CO)CO

| bond | radicals formed | bond dissociation enthalpy (kJ/mol) |
| --- | --- | --- |
| C-C | C[Si](C)(C)[CH]CO + [CH2]O | 353 |
| C-Si | C[Si](C)C + OC[CH]CO | 374 |
| C-H | C[Si](C)(C)C([CH]O)CO + hydrogen atom ([H]) | 386 |
| C-Si | methyl radical ([CH3]) + C[Si](C)C(CO)CO | 387 |
| C-O | [CH2]C(CO)[Si](C)(C)C + hydroxyl radical ([OH]) | 388 |
| C-H | C[Si](C)(C)[C](CO)CO + hydrogen atom ([H]) | 404 |
| C-H | [CH2][Si](C)(C)C(CO)CO + hydrogen atom ([H]) | 422 |
| O-H | C[Si](C)(C)C(C[O])CO + hydrogen atom ([H]) | 440 |

C=COC(=O)CS(C)(=O)=O

| bond | radicals formed | bond dissociation enthalpy (kJ/mol) |
| --- | --- | --- |
| C-S | [CH2]C(=O)OC=C + C[S](=O)=O | 270 |
| C-S | C=COC(=O)C[S](=O)=O + methyl radical ([CH3]) | 310 |
| C-O | C=C[O] + CS(=O)(=O)C[C]=O | 323 |
| C-C | C=CO[C]=O + [CH2]S(C)(=O)=O | 390 |
| C-H | C=COC(=O)[CH]S(C)(=O)=O + hydrogen atom ([H]) | 416 |
| C-O | vinyl radical ([CH]=C) + CS(=O)(=O)CC([O])=O | 430 |
| C-H | [CH2]S(=O)(=O)CC(=O)OC=C + hydrogen atom ([H]) | 438 |
| C-H | C=[C]OC(=O)CS(C)(=O)=O + hydrogen atom ([H]) | 475 |
| C-H | [CH]=COC(=O)CS(C)(=O)=O + hydrogen atom ([H]) | 479 |

CSc1cc(C)cc(Cc2ccccc2)n1

| bond | radicals formed | bond dissociation enthalpy (kJ/mol) |
| --- | --- | --- |
| C-S | methyl radical ([CH3]) + Cc1cc([S])nc(Cc2ccccc2)c1 | 307 |
| C-H | CSc1cc(C)cc([CH]c2ccccc2)n1 + hydrogen atom ([H]) | 341 |
| C-S | C[S] + Cc1c[c]nc(Cc2ccccc2)c1 | 353 |
| C-C | CSc1cc(C)c[c]n1 + benzyl radical ([CH2]c1ccccc1) | 368 |
| C-H | [CH2]c1cc(Cc2ccccc2)nc(SC)c1 + hydrogen atom ([H]) | 381 |
| C-C | [CH2]c1cc(C)cc(SC)n1 + phenyl radical ([c]1ccccc1) | 384 |
| C-H | [CH2]Sc1cc(C)cc(Cc2ccccc2)n1 + hydrogen atom ([H]) | 395 |
| C-C | CSc1c[c]cc(Cc2ccccc2)n1 + methyl radical ([CH3]) | 433 |
| C-H | CSc1cc(C)cc(Cc2c[c]ccc2)n1 + hydrogen atom ([H]) | 471 |
| C-H | CSc1cc(C)cc(Cc2[c]cccc2)n1 + hydrogen atom ([H]) | 471 |
| C-H | CSc1cc(C)cc(Cc2cc[c]cc2)n1 + hydrogen atom ([H]) | 472 |
| C-H | CSc1cc(C)[c]c(Cc2ccccc2)n1 + hydrogen atom ([H]) | 475 |
| C-H | CSc1[c]c(C)cc(Cc2ccccc2)n1 + hydrogen atom ([H]) | 477 |

CC(=O)NCC(=O)c1cccc(C)c1

| bond | radicals formed | bond dissociation enthalpy (kJ/mol) |
| --- | --- | --- |
| C-C | [CH2]NC(C)=O + Cc1cccc([C]=O)c1 | 333 |
| C-H | CC(=O)N[CH]C(=O)c1cccc(C)c1 + hydrogen atom ([H]) | 340 |
| C-C | methyl radical ([CH3]) + Cc1cccc(C(=O)CN[C]=O)c1 | 373 |
| C-H | [CH2]c1cccc(C(=O)CNC(C)=O)c1 + hydrogen atom ([H]) | 376 |
| C-N | CC([NH])=O + [CH2]C(=O)c1cccc(C)c1 | 385 |
| C-N | acetyl radical (C[C]=O) + Cc1cccc(C(=O)C[NH])c1 | 409 |
| C-H | [CH2]C(=O)NCC(=O)c1cccc(C)c1 + hydrogen atom ([H]) | 412 |
| C-C | CC(=O)NC[C]=O + Cc1c[c]ccc1 | 423 |
| C-C | CC(=O)NCC(=O)c1c[c]ccc1 + methyl radical ([CH3]) | 434 |
| N-H | CC(=O)[N]CC(=O)c1cccc(C)c1 + hydrogen atom ([H]) | 457 |
| C-H | CC(=O)NCC(=O)c1[c]c(C)ccc1 + hydrogen atom ([H]) | 469 |
| C-H | CC(=O)NCC(=O)c1[c]ccc(C)c1 + hydrogen atom ([H]) | 471 |
| C-H | CC(=O)NCC(=O)c1cc[c]c(C)c1 + hydrogen atom ([H]) | 471 |
| C-H | CC(=O)NCC(=O)c1c[c]cc(C)c1 + hydrogen atom ([H]) | 472 |

CC(=O)Nc1cc(CN)nc(C(=O)O)c1

| bond | radicals formed | bond dissociation enthalpy (kJ/mol) |
| --- | --- | --- |
| C-N | [CH2]c1cc(NC(C)=O)cc(C(=O)O)n1 + amino radical ([NH2]) | 313 |
| C-H | CC(=O)Nc1cc([CH]N)nc(C(=O)O)c1 + hydrogen atom ([H]) | 329 |
| C-N | acetyl radical (C[C]=O) + [NH]c1cc(CN)nc(C(=O)O)c1 | 369 |
| C-C | methyl radical ([CH3]) + NCc1cc(N[C]=O)cc(C(=O)O)n1 | 372 |
| C-C | CC(=O)Nc1c[c]nc(C(=O)O)c1 + [CH2]N | 394 |
| C-H | [CH2]C(=O)Nc1cc(CN)nc(C(=O)O)c1 + hydrogen atom ([H]) | 410 |
| N-H | CC(=O)Nc1cc(C[NH])nc(C(=O)O)c1 + hydrogen atom ([H]) | 419 |
| N-H | CC(=O)[N]c1cc(CN)nc(C(=O)O)c1 + hydrogen atom ([H]) | 428 |
| C-C | CC(=O)Nc1c[c]nc(CN)c1 + O=[C]O | 432 |
| C-N | CC([NH])=O + NCc1c[c]cc(C(=O)O)n1 | 465 |
| O-H | CC(=O)Nc1cc(CN)nc(C([O])=O)c1 + hydrogen atom ([H]) | 472 |
| C-O | CC(=O)Nc1cc([C]=O)nc(CN)c1 + hydroxyl radical ([OH]) | 473 |
| C-H | CC(=O)Nc1[c]c(CN)nc(C(=O)O)c1 + hydrogen atom ([H]) | 477 |
| C-H | CC(=O)Nc1[c]c(C(=O)O)nc(CN)c1 + hydrogen atom ([H]) | 487 |

COC(=O)c1nc([N+](=O)[O-])c[nH]1

| bond | radicals formed | bond dissociation enthalpy (kJ/mol) |
| --- | --- | --- |
| C-N | COC(=O)c1n[c]c[nH]1 + O=[N+][O-] | 313 |
| C-O | methyl radical ([CH3]) + [O]C(=O)c1nc([N+](=O)[O-])c[nH]1 | 385 |
| C-H | [CH2]OC(=O)c1nc([N+](=O)[O-])c[nH]1 + hydrogen atom ([H]) | 418 |
| C-O | methoxy radical (C[O]) + O=[C]c1nc([N+](=O)[O-])c[nH]1 | 431 |
| N-H | COC(=O)C1=NC([N+](=O)[O-])=C[N]1 + hydrogen atom ([H]) | 445 |
| C-C | CO[C]=O + O=[N+]([O-])c1c[nH][c]n1 | 470 |
| C-H | COC(=O)c1nc([N+](=O)[O-])[c][nH]1 + hydrogen atom ([H]) | 515 |

ClCCCc1cccs1

| bond | radicals formed | bond dissociation enthalpy (kJ/mol) |
| --- | --- | --- |
| C-C | [CH2]CCl + [CH2]c1cccs1 | 317 |
| C-Cl | chlorine atom ([Cl]) + [CH2]CCc1cccs1 | 360 |
| C-H | ClCC[CH]c1cccs1 + hydrogen atom ([H]) | 360 |
| C-C | [CH2]Cl + [CH2]Cc1cccs1 | 377 |
| C-H | Cl[CH]CCc1cccs1 + hydrogen atom ([H]) | 411 |
| C-H | ClC[CH]Cc1cccs1 + hydrogen atom ([H]) | 413 |
| C-C | [CH2]CCCl + [c]1cccs1 | 457 |
| C-H | ClCCCc1c[c]cs1 + hydrogen atom ([H]) | 483 |
| C-H | ClCCCc1[c]ccs1 + hydrogen atom ([H]) | 484 |
| C-H | ClCCCc1cc[c]s1 + hydrogen atom ([H]) | 492 |